# Calculated conformers (gas phase, atoms numbered as in the SMILES, hydrogens last, ±0.1 kcal/mol)

## C[C@]1(S(=O)(=O)[C@H]2CCCCCOC2)CC[C@H](C(N)=O)[C@@H]1Br

| conformer | shape | energy above the lowest (kcal/mol) |
| --- | --- | --- |
| 1 | C1-C2-S3-O4 -174°; C2-S3-C6-C7 159°; C15-C16-C17-N18 138°; C16-C17-N18-H43 171° | 0.00 |
| 2 | C1-C2-S3-O4 177°; C2-S3-C6-C7 136°; C15-C16-C17-N18 125°; C16-C17-N18-H43 14° | 2.40 |
| 3 | C1-C2-S3-O4 61°; C2-S3-C6-C7 96°; C15-C16-C17-N18 132°; C16-C17-N18-H43 171° | 2.44 |
| 4 | C1-C2-S3-O4 162°; C2-S3-C6-C7 57°; C15-C16-C17-N18 171°; C16-C17-N18-H43 -176° | 3.17 |

## C[C@]1(S(=O)(=O)[C@H]2CCCCCOC2)CC[C@@H](C(N)=O)[C@H]1Br

| conformer | shape | energy above the lowest (kcal/mol) |
| --- | --- | --- |
| 1 | C1-C2-S3-O4 -155°; C2-S3-C6-C7 167°; C15-C16-C17-N18 -11°; C16-C17-N18-H43 176° | 0.00 |
| 2 | C1-C2-S3-O4 -65°; C2-S3-C6-C7 142°; C15-C16-C17-N18 -177°; C16-C17-N18-H43 -16° | 0.67 |
| 3 | C1-C2-S3-O4 -44°; C2-S3-C6-C7 95°; C15-C16-C17-N18 -176°; C16-C17-N18-H43 -21° | 0.70 |
| 4 | C1-C2-S3-O4 70°; C2-S3-C6-C7 -56°; C15-C16-C17-N18 175°; C16-C17-N18-H43 -28° | 0.78 |
| 5 | C1-C2-S3-O4 -43°; C2-S3-C6-C7 94°; C15-C16-C17-N18 -176°; C16-C17-N18-H43 -170° | 1.23 |

## C[C@]1(S(=O)(=O)[C@H]2CCCCCOC2)CC[C@@H](C(N)=O)[C@@H]1Br

| conformer | shape | energy above the lowest (kcal/mol) |
| --- | --- | --- |
| 1 | C1-C2-S3-O4 -52°; C2-S3-C6-C7 135°; C15-C16-C17-N18 -117°; C16-C17-N18-H43 -15° | 0.00 |
| 2 | C1-C2-S3-O4 -36°; C2-S3-C6-C7 177°; C15-C16-C17-N18 -42°; C16-C17-N18-H43 23° | 0.43 |
| 3 | C1-C2-S3-O4 -59°; C2-S3-C6-C7 -74°; C15-C16-C17-N18 -39°; C16-C17-N18-H43 174° | 0.88 |
| 4 | C1-C2-S3-O4 178°; C2-S3-C6-C7 98°; C15-C16-C17-N18 -139°; C16-C17-N18-H43 -17° | 1.56 |
| 5 | C1-C2-S3-O4 76°; C2-S3-C6-C7 153°; C15-C16-C17-N18 -126°; C16-C17-N18-H43 -16° | 1.65 |

## C[C@]1(S(=O)(=O)[C@@H]2CCCCCOC2)CC[C@H](C(N)=O)[C@H]1Br

| conformer | shape | energy above the lowest (kcal/mol) |
| --- | --- | --- |
| 1 | C1-C2-S3-O4 -48°; C2-S3-C6-C7 -142°; C15-C16-C17-N18 162°; C16-C17-N18-H43 2° | 0.00 |
| 2 | C1-C2-S3-O4 -47°; C2-S3-C6-C7 -143°; C15-C16-C17-N18 164°; C16-C17-N18-H43 1° | 0.29 |
| 3 | C1-C2-S3-O4 -174°; C2-S3-C6-C7 -98°; C15-C16-C17-N18 150°; C16-C17-N18-H43 2° | 1.17 |
| 4 | C1-C2-S3-O4 72°; C2-S3-C6-C7 -64°; C15-C16-C17-N18 162°; C16-C17-N18-H43 2° | 1.65 |
| 5 | C1-C2-S3-O4 -157°; C2-S3-C6-C7 -61°; C15-C16-C17-N18 161°; C16-C17-N18-H43 3° | 1.95 |

## C[C@]1(S(=O)(=O)N(C(N)=O)c2ccnc(/C=N/O)c2)CCCN1

| conformer | shape | energy above the lowest (kcal/mol) |
| --- | --- | --- |
| 1 | C1-C2-S3-O4 -49°; C2-S3-N6-C7 81°; S3-N6-C7-N8 26°; N6-C7-N8-H26 -9°; S3-N6-C10-C11 -68°; hydrogen bond N8-H···O5 1.88 Å | 0.00 |
| 2 | C1-C2-S3-O4 64°; C2-S3-N6-C7 88°; S3-N6-C7-N8 10°; N6-C7-N8-H26 17°; S3-N6-C10-C11 -71°; hydrogen bond N8-H···O4 1.88 Å | 0.39 |
| 3 | C1-C2-S3-O4 71°; C2-S3-N6-C7 95°; S3-N6-C7-N8 -3°; N6-C7-N8-H26 170°; S3-N6-C10-C11 -62°; hydrogen bond N8-H···O5 1.87 Å | 1.26 |
| 4 | C1-C2-S3-O4 -58°; C2-S3-N6-C7 -90°; S3-N6-C7-N8 -6°; N6-C7-N8-H26 -18°; S3-N6-C10-C11 76°; hydrogen bond N8-H···O4 1.90 Å | 1.80 |
| 5 | C1-C2-S3-O4 -63°; C2-S3-N6-C7 -85°; S3-N6-C7-N8 -13°; N6-C7-N8-H26 -171°; S3-N6-C10-C11 -102°; hydrogen bond N8-H···O4 1.91 Å | 2.04 |

## C[C@]1(S(=O)(=O)N(C(N)=O)c2ccnc(/C=N\O)c2)CCCN1

| conformer | shape | energy above the lowest (kcal/mol) |
| --- | --- | --- |
| 1 | C1-C2-S3-O4 63°; C2-S3-N6-C7 89°; S3-N6-C7-N8 7°; N6-C7-N8-H26 169°; S3-N6-C10-C11 -69°; hydrogen bond N8-H···O5 1.90 Å | 0.00 |
| 2 | C1-C2-S3-O4 -179°; C2-S3-N6-C7 -92°; S3-N6-C7-N8 -6°; N6-C7-N8-H26 -20°; S3-N6-C10-C11 64°; hydrogen bond N8-H···O4 1.88 Å; hydrogen bond O17-H···N13 1.75 Å | 0.88 |
| 3 | C1-C2-S3-O4 -174°; C2-S3-N6-C7 -89°; S3-N6-C7-N8 -4°; N6-C7-N8-H26 -170°; S3-N6-C10-C11 66°; hydrogen bond N8-H···O4 1.89 Å | 1.18 |
| 4 | C1-C2-S3-O4 151°; C2-S3-N6-C7 66°; S3-N6-C7-N8 166°; N6-C7-N8-H26 -172°; S3-N6-C10-C11 -64°; hydrogen bond N22-H···O9 2.03 Å | 1.19 |
| 5 | C1-C2-S3-O4 -146°; C2-S3-N6-C7 -67°; S3-N6-C7-N8 -167°; N6-C7-N8-H26 171°; S3-N6-C10-C11 63° | 2.62 |